# Calculated isomers (isolated molecules, 298.15 K, machine-learned potential, ±0.4 kcal/mol)

## C15H24N2O3S

| isomer | ΔH relative to the lowest isomer listed (kcal/mol) |
| --- | --- |
| CC(C)(C)[C@@H]1C[C@H](OC(=O)c2sncc2CCO)CCN1 | 0.0 |
| CC(C)(C)[C@@H]1C[C@@H](OC(=O)c2sncc2CCO)CCN1 | 0.9 |

## C13H14O

| isomer | ΔH relative to the lowest isomer listed (kcal/mol) |
| --- | --- |
| CCc1cccc2ccc(CO)cc12 | 0.0 |
| C=C/C=C/C(=O)Cc1ccc(C)cc1 | 26.4 |
| C=CCc1cccc(/C=C/C(C)=O)c1 | 27.1 |
| C=C/C=C/[C@@H]1C[C@H]1Oc1ccccc1 | 57.2 |

## C7H10O

| isomer | ΔH relative to the lowest isomer listed (kcal/mol) |
| --- | --- |
| CCC=C=CC(C)=O | 0.0 |
| CC=C=CCC(C)=O | 3.5 |
| C=C=CCCC(C)=O | 3.7 |
| CC(C)C=C=CC=O | 5.0 |
| C=CC=C=CCCO | 19.1 |
| C=C(C)CC=C=CO | 20.3 |
| C=CCC=C=CCO | 24.2 |
| OC=C=CC1CCC1 | 27.1 |
| OCC=C=CC1CC1 | 29.4 |
| C=CC=C=CCOC | 30.3 |
| CCC=C=C[C@@H]1CO1 | 32.0 |
| C=CCC=C=COC | 32.9 |